# Conformers of C1COCO[C@@H]2C[C@H]3CCC[C@@]32C1 (computed, gas phase, atoms numbered as in the SMILES, hydrogens last, from a machine-learned potential, ±0.004 eV)

conformer	shape	ΔE (eV)
1	differs in other angles	0.000
2	differs in other angles	0.085
3	differs in other angles	0.213